Conformers (calculated, gas phase, atoms numbered as in the SMILES, hydrogens last, from a machine-learned potential, ±0.1 kcal/mol)

c1ccc(NC[C@@H]2CCOCC[C@H]3OCNC[C@H]23)cc1

conformer,shape,energy above the lowest (kcal/mol)
1,C3-C4-N5-C6 164°; C4-N5-C6-C7 -174°; N5-C6-C7-C8 -55°; C12 on C13 equatorial; C7 on C18 equatorial,0.00
2,C3-C4-N5-C6 164°; C4-N5-C6-C7 -174°; N5-C6-C7-C8 -176°; C12 on C13 equatorial; C7 on C18 equatorial,2.06
3,C3-C4-N5-C6 26°; C4-N5-C6-C7 58°; N5-C6-C7-C8 -178°,2.32
4,C3-C4-N5-C6 167°; C4-N5-C6-C7 86°; N5-C6-C7-C8 -178°,2.82
5,C3-C4-N5-C6 19°; C4-N5-C6-C7 171°; N5-C6-C7-C8 -72°; C12 on C13 equatorial; C7 on C18 equatorial,2.92

c1ccc(NC[C@@H]2CCc3ncnnc3C2)nc1

conformer,shape,energy above the lowest (kcal/mol)
1,C3-C4-N5-C6 -167°; C4-N5-C6-C7 70°; N5-C6-C7-C8 -178°,0.00
2,C3-C4-N5-C6 -169°; C4-N5-C6-C7 -85°; N5-C6-C7-C8 -65°,0.09
3,C3-C4-N5-C6 -175°; C4-N5-C6-C7 95°; N5-C6-C7-C8 -63°,0.64
4,C3-C4-N5-C6 167°; C4-N5-C6-C7 107°; N5-C6-C7-C8 60°,0.90
5,C3-C4-N5-C6 -167°; C4-N5-C6-C7 -176°; N5-C6-C7-C8 -178°,1.34

c1ccc(NC[C@@H]2NC[C@@H]3CCSC[C@@H]3N2)nc1

conformer,shape,energy above the lowest (kcal/mol)
1,C3-C4-N5-C6 -165°; C4-N5-C6-C7 76°; N5-C6-C7-N8 -172°; C6 on C7 equatorial; C11 on C10 axial; C14 on C15 equatorial; C9 on C10 equatorial; N16 on C15 axial,0.00
2,C3-C4-N5-C6 166°; C4-N5-C6-C7 -178°; N5-C6-C7-N8 -178°; C6 on C7 equatorial; C11 on C10 axial; C14 on C15 equatorial; C9 on C10 equatorial; N16 on C15 axial,0.23
3,C3-C4-N5-C6 39°; C4-N5-C6-C7 67°; N5-C6-C7-N8 45°; C6 on C7 equatorial; C11 on C10 axial; C14 on C15 equatorial; C9 on C10 equatorial; N16 on C15 axial,0.74
4,C3-C4-N5-C6 32°; C4-N5-C6-C7 86°; N5-C6-C7-N8 59°; C6 on C7 equatorial; C11 on C10 axial; C14 on C15 equatorial; C9 on C10 equatorial; N16 on C15 axial,1.41
5,C3-C4-N5-C6 170°; C4-N5-C6-C7 80°; N5-C6-C7-N8 -103°; C6 on C7 equatorial; C11 on C10 axial; C14 on C15 equatorial; C9 on C10 equatorial; N16 on C15 axial; hydrogen bond N8-H···N17 2.20 Å,1.99

c1ccc(NC[C@@H]2NC[C@@H]3CCSC[C@H]3N2)nc1

conformer,shape,energy above the lowest (kcal/mol)
1,C3-C4-N5-C6 160°; C4-N5-C6-C7 101°; N5-C6-C7-N8 50°; hydrogen bond N16-H···N17 2.13 Å,0.00
2,C3-C4-N5-C6 -168°; C4-N5-C6-C7 -180°; N5-C6-C7-N8 -58°,1.19
3,C3-C4-N5-C6 166°; C4-N5-C6-C7 86°; N5-C6-C7-N8 178°; C6 on C7 axial; C11 on C10 equatorial; C14 on C15 equatorial; C9 on C10 equatorial; N16 on C15 equatorial,1.21
4,C3-C4-N5-C6 -165°; C4-N5-C6-C7 74°; N5-C6-C7-N8 -171°,1.85
5,C3-C4-N5-C6 25°; C4-N5-C6-C7 62°; N5-C6-C7-N8 174°; C6 on C7 axial; C11 on C10 equatorial; C14 on C15 equatorial; C9 on C10 equatorial; N16 on C15 equatorial,2.08

c1ccc(NC[C@@H]2OCCCC[C@@H]3CCCCO[C@@H]32)nc1

conformer,shape,energy above the lowest (kcal/mol)
1,C3-C4-N5-C6 26°; C4-N5-C6-C7 62°; N5-C6-C7-O8 176°,0.00
2,C3-C4-N5-C6 23°; C4-N5-C6-C7 61°; N5-C6-C7-O8 180°,0.38
3,C3-C4-N5-C6 21°; C4-N5-C6-C7 180°; N5-C6-C7-O8 -59°,0.75
4,C3-C4-N5-C6 169°; C4-N5-C6-C7 -160°; N5-C6-C7-O8 60°; hydrogen bond N5-H···O18 2.19 Å,1.59
5,C3-C4-N5-C6 -166°; C4-N5-C6-C7 175°; N5-C6-C7-O8 -53°,2.10

c1ccc(NC[C@@H]2OCCCC[C@@H]3CCCCO[C@H]32)nc1

conformer,shape,energy above the lowest (kcal/mol)
1,C3-C4-N5-C6 21°; C4-N5-C6-C7 -176°; N5-C6-C7-O8 -59°,0.00
2,C3-C4-N5-C6 -164°; C4-N5-C6-C7 -173°; N5-C6-C7-O8 -58°,0.14
3,C3-C4-N5-C6 167°; C4-N5-C6-C7 167°; N5-C6-C7-O8 -175°; hydrogen bond N5-H···O18 2.04 Å,0.88
4,C3-C4-N5-C6 21°; C4-N5-C6-C7 65°; N5-C6-C7-O8 -152°,1.94